# Conformers (computed, gas phase, atoms numbered as in the SMILES, hydrogens last, from a machine-learned potential, ±0.1 kcal/mol)

## CO[C@H](Cc1cccc(CO)n1)[C@H]1CCC[C@@H]2CC[C@H]21

| conformer | shape | relative energy (kcal/mol) |
| --- | --- | --- |
| 1 | C1-O2-C3-C4 -81°; O2-C3-C4-C5 -70°; C3-C4-C5-C6 63°; C8-C9-C10-O11 -178°; C9-C10-O11-H32 -3°; C3 on C13 axial; C18 on C17 equatorial; C19 on C20 equatorial; hydrogen bond O11-H···N12 1.96 Å | 0.00 |
| 2 | C1-O2-C3-C4 -109°; O2-C3-C4-C5 61°; C3-C4-C5-C6 -99°; C8-C9-C10-O11 179°; C9-C10-O11-H32 2°; C3 on C13 axial; C18 on C17 equatorial; C19 on C20 equatorial; hydrogen bond O11-H···N12 1.97 Å | 1.49 |
| 3 | C1-O2-C3-C4 -78°; O2-C3-C4-C5 -66°; C3-C4-C5-C6 68°; C8-C9-C10-O11 -175°; C9-C10-O11-H32 -8°; hydrogen bond O11-H···N12 1.97 Å | 2.09 |
| 4 | C1-O2-C3-C4 -65°; O2-C3-C4-C5 -61°; C3-C4-C5-C6 -98°; C8-C9-C10-O11 174°; C9-C10-O11-H32 5°; C3 on C13 axial; C18 on C17 equatorial; C19 on C20 equatorial; hydrogen bond O11-H···N12 1.96 Å | 2.89 |
| 5 | C1-O2-C3-C4 -82°; O2-C3-C4-C5 157°; C3-C4-C5-C6 -59°; C8-C9-C10-O11 -179°; C9-C10-O11-H32 -1°; hydrogen bond O11-H···N12 1.97 Å | 3.72 |

## CO[C@H](Cc1cccc(CO)n1)[C@H]1CCC[C@@H]2CC[C@@H]21

| conformer | shape | relative energy (kcal/mol) |
| --- | --- | --- |
| 1 | C1-O2-C3-C4 -80°; O2-C3-C4-C5 -69°; C3-C4-C5-C6 81°; C8-C9-C10-O11 -173°; C9-C10-O11-H32 -9°; hydrogen bond O11-H···N12 1.97 Å | 0.00 |
| 2 | C1-O2-C3-C4 -112°; O2-C3-C4-C5 61°; C3-C4-C5-C6 -100°; C8-C9-C10-O11 179°; C9-C10-O11-H32 2°; hydrogen bond O11-H···N12 1.97 Å | 0.14 |
| 3 | C1-O2-C3-C4 -82°; O2-C3-C4-C5 170°; C3-C4-C5-C6 -70°; C8-C9-C10-O11 177°; C9-C10-O11-H32 5°; hydrogen bond O11-H···N12 1.97 Å | 0.61 |
| 4 | C1-O2-C3-C4 -69°; O2-C3-C4-C5 -57°; C3-C4-C5-C6 -89°; C8-C9-C10-O11 179°; C9-C10-O11-H32 0°; hydrogen bond O11-H···N12 1.96 Å | 1.25 |

## CO[C@](Cc1ccccc1C)(OC#N)C(=O)O

| conformer | shape | relative energy (kcal/mol) |
| --- | --- | --- |
| 1 | C1-O2-C3-C4 -176°; O2-C3-C4-C5 168°; C3-C4-C5-C6 -90°; O2-C3-O12-C13 48°; O2-C3-C15-O16 -45° | 0.00 |
| 2 | C1-O2-C3-C4 180°; O2-C3-C4-C5 78°; C3-C4-C5-C6 -64°; O2-C3-O12-C13 58°; O2-C3-C15-O16 -10° | 0.69 |
| 3 | C1-O2-C3-C4 177°; O2-C3-C4-C5 75°; C3-C4-C5-C6 -76°; O2-C3-O12-C13 163°; O2-C3-C15-O16 150° | 1.88 |
| 4 | C1-O2-C3-C4 51°; O2-C3-C4-C5 166°; C3-C4-C5-C6 73°; O2-C3-O12-C13 -46°; O2-C3-C15-O16 -57° | 1.97 |

## CO[C@H](Cc1cccnc1)Cc1c([Si](C)(C)C)nn(/C=N/O)c1Cl

| conformer | shape | relative energy (kcal/mol) |
| --- | --- | --- |
| 1 | C1-O2-C3-C4 -81°; O2-C3-C4-C5 -61°; C3-C4-C5-C6 75°; O2-C3-C11-C12 -56°; C3-C11-C12-C13 103° | 0.00 |
| 2 | C1-O2-C3-C4 -152°; O2-C3-C4-C5 69°; C3-C4-C5-C6 -82°; O2-C3-C11-C12 -172°; C3-C11-C12-C13 -110° | 0.73 |
| 3 | C1-O2-C3-C4 -150°; O2-C3-C4-C5 69°; C3-C4-C5-C6 88°; O2-C3-C11-C12 -173°; C3-C11-C12-C13 -111° | 0.93 |
| 4 | C1-O2-C3-C4 -74°; O2-C3-C4-C5 -68°; C3-C4-C5-C6 -115°; O2-C3-C11-C12 168°; C3-C11-C12-C13 -132° | 1.33 |
| 5 | C1-O2-C3-C4 -83°; O2-C3-C4-C5 156°; C3-C4-C5-C6 -67°; O2-C3-C11-C12 50°; C3-C11-C12-C13 -80° | 2.78 |